Bond strengths, computed (gas phase, 298.15 K, ±0.5 kcal/mol):

**O=[N+]([O-])c1ccc(C(Br)Cc2cccs2)cc1**

{"bond": "C-Br", "radicals_formed": "O=[N+]([O-])c1ccc([CH]Cc2cccs2)cc1 + [Br] (bromine atom)", "bond_dissociation_enthalpy_kcal_per_mol": 58.9}
{"bond": "C-C", "radicals_formed": "O=[N+]([O-])c1ccc([CH]Br)cc1 + [CH2]c1cccs1", "bond_dissociation_enthalpy_kcal_per_mol": 63.8}
{"bond": "C-N", "radicals_formed": "O=[N+][O-] + BrC(Cc1cccs1)c1cc[c]cc1", "bond_dissociation_enthalpy_kcal_per_mol": 73.7}
{"bond": "C-H", "radicals_formed": "O=[N+]([O-])c1ccc(C(Br)[CH]c2cccs2)cc1 + [H] (hydrogen atom)", "bond_dissociation_enthalpy_kcal_per_mol": 85.5}
{"bond": "C-H", "radicals_formed": "O=[N+]([O-])c1ccc([C](Br)Cc2cccs2)cc1 + [H] (hydrogen atom)", "bond_dissociation_enthalpy_kcal_per_mol": 88.1}
{"bond": "C-C", "radicals_formed": "O=[N+]([O-])c1cc[c]cc1 + Br[CH]Cc1cccs1", "bond_dissociation_enthalpy_kcal_per_mol": 103.6}
{"bond": "C-C", "radicals_formed": "[CH2]C(Br)c1ccc([N+](=O)[O-])cc1 + [c]1cccs1", "bond_dissociation_enthalpy_kcal_per_mol": 107.2}
{"bond": "C-H", "radicals_formed": "O=[N+]([O-])c1c[c]c(C(Br)Cc2cccs2)cc1 + [H] (hydrogen atom)", "bond_dissociation_enthalpy_kcal_per_mol": 113.8}
{"bond": "C-H", "radicals_formed": "O=[N+]([O-])c1ccc(C(Br)Cc2[c]ccs2)cc1 + [H] (hydrogen atom)", "bond_dissociation_enthalpy_kcal_per_mol": 115.5}
{"bond": "C-H", "radicals_formed": "O=[N+]([O-])c1ccc(C(Br)Cc2c[c]cs2)cc1 + [H] (hydrogen atom)", "bond_dissociation_enthalpy_kcal_per_mol": 115.7}
{"bond": "C-H", "radicals_formed": "O=[N+]([O-])c1[c]cc(C(Br)Cc2cccs2)cc1 + [H] (hydrogen atom)", "bond_dissociation_enthalpy_kcal_per_mol": 115.8}
{"bond": "C-H", "radicals_formed": "O=[N+]([O-])c1ccc(C(Br)Cc2cc[c]s2)cc1 + [H] (hydrogen atom)", "bond_dissociation_enthalpy_kcal_per_mol": 117.9}

**C=CCC(F)CO**

{"bond": "C-C", "radicals_formed": "[CH2]C=C (allyl radical) + OC[CH]F", "bond_dissociation_enthalpy_kcal_per_mol": 78.1}
{"bond": "C-H", "radicals_formed": "C=C[CH]C(F)CO + [H] (hydrogen atom)", "bond_dissociation_enthalpy_kcal_per_mol": 86.5}
{"bond": "C-C", "radicals_formed": "C=CC[CH]F + [CH2]O", "bond_dissociation_enthalpy_kcal_per_mol": 89.4}
{"bond": "C-H", "radicals_formed": "C=CCC(F)[CH]O + [H] (hydrogen atom)", "bond_dissociation_enthalpy_kcal_per_mol": 95.8}
{"bond": "C-O", "radicals_formed": "[CH2]C(F)CC=C + [OH] (hydroxyl radical)", "bond_dissociation_enthalpy_kcal_per_mol": 96.1}
{"bond": "C-H", "radicals_formed": "C=CC[C](F)CO + [H] (hydrogen atom)", "bond_dissociation_enthalpy_kcal_per_mol": 100.1}
{"bond": "C-C", "radicals_formed": "[CH]=C (vinyl radical) + [CH2]C(F)CO", "bond_dissociation_enthalpy_kcal_per_mol": 101.1}
{"bond": "O-H", "radicals_formed": "C=CCC(F)C[O] + [H] (hydrogen atom)", "bond_dissociation_enthalpy_kcal_per_mol": 106.7}
{"bond": "C-H", "radicals_formed": "C=[C]CC(F)CO + [H] (hydrogen atom)", "bond_dissociation_enthalpy_kcal_per_mol": 108.2}
{"bond": "C-H", "radicals_formed": "[CH]=CCC(F)CO + [H] (hydrogen atom)", "bond_dissociation_enthalpy_kcal_per_mol": 111.2}
{"bond": "C-F", "radicals_formed": "C=CC[CH]CO + [F] (fluorine atom)", "bond_dissociation_enthalpy_kcal_per_mol": 115.6}

**C#CC1CCN(C2CC2)C1**

{"bond": "C-H", "radicals_formed": "C#C[C]1CCN(C2CC2)C1 + [H] (hydrogen atom)", "bond_dissociation_enthalpy_kcal_per_mol": 85.7}
{"bond": "C-N", "radicals_formed": "C#CC1CC[N]C1 + [CH]1CC1", "bond_dissociation_enthalpy_kcal_per_mol": 88.5}
{"bond": "C-H", "radicals_formed": "C#CC1C[CH]N(C2CC2)C1 + [H] (hydrogen atom)", "bond_dissociation_enthalpy_kcal_per_mol": 91.3}
{"bond": "C-H", "radicals_formed": "C#CC1[CH]N(C2CC2)CC1 + [H] (hydrogen atom)", "bond_dissociation_enthalpy_kcal_per_mol": 91.9}
{"bond": "C-H", "radicals_formed": "C#CC1[CH]CN(C2CC2)C1 + [H] (hydrogen atom)", "bond_dissociation_enthalpy_kcal_per_mol": 98.6}
{"bond": "C-H", "radicals_formed": "C#CC1CCN([C]2CC2)C1 + [H] (hydrogen atom)", "bond_dissociation_enthalpy_kcal_per_mol": 99.6}
{"bond": "C-H", "radicals_formed": "C#CC1CCN(C2[CH]C2)C1 + [H] (hydrogen atom)", "bond_dissociation_enthalpy_kcal_per_mol": 109.5}
{"bond": "C-C", "radicals_formed": "[C]#C + [CH]1CCN(C2CC2)C1", "bond_dissociation_enthalpy_kcal_per_mol": 122.6}
{"bond": "C-H", "radicals_formed": "[C]#CC1CCN(C2CC2)C1 + [H] (hydrogen atom)", "bond_dissociation_enthalpy_kcal_per_mol": 133.2}

**CP(C)C1=NOCC1**

{"bond": "C-P", "radicals_formed": "[CH3] (methyl radical) + C[P]C1=NOCC1", "bond_dissociation_enthalpy_kcal_per_mol": 70.2}
{"bond": "C-H", "radicals_formed": "CP(C)C1=NOC[CH]1 + [H] (hydrogen atom)", "bond_dissociation_enthalpy_kcal_per_mol": 84.1}
{"bond": "C-P", "radicals_formed": "C[P]C + [C]1=NOCC1", "bond_dissociation_enthalpy_kcal_per_mol": 88.4}
{"bond": "C-H", "radicals_formed": "CP(C)C1=NO[CH]C1 + [H] (hydrogen atom)", "bond_dissociation_enthalpy_kcal_per_mol": 93.2}
{"bond": "C-H", "radicals_formed": "[CH2]P(C)C1=NOCC1 + [H] (hydrogen atom)", "bond_dissociation_enthalpy_kcal_per_mol": 98.2}

**C=C(C)CNC(=O)CN**

{"bond": "C-H", "radicals_formed": "C=C(C)[CH]NC(=O)CN + [H] (hydrogen atom)", "bond_dissociation_enthalpy_kcal_per_mol": 81.1}
{"bond": "C-C", "radicals_formed": "C=C(C)CN[C]=O + [CH2]N", "bond_dissociation_enthalpy_kcal_per_mol": 82.4}
{"bond": "C-N", "radicals_formed": "[CH2]C(=O)NCC(=C)C + [NH2] (amino radical)", "bond_dissociation_enthalpy_kcal_per_mol": 84.3}
{"bond": "C-N", "radicals_formed": "[CH2]C(=C)C + [NH]C(=O)CN", "bond_dissociation_enthalpy_kcal_per_mol": 84.5}
{"bond": "C-H", "radicals_formed": "C=C(C)CNC(=O)[CH]N + [H] (hydrogen atom)", "bond_dissociation_enthalpy_kcal_per_mol": 87.5}
{"bond": "C-H", "radicals_formed": "[CH2]C(=C)CNC(=O)CN + [H] (hydrogen atom)", "bond_dissociation_enthalpy_kcal_per_mol": 89.1}
{"bond": "C-C", "radicals_formed": "C=[C]C + [CH2]NC(=O)CN", "bond_dissociation_enthalpy_kcal_per_mol": 91.8}
{"bond": "C-N", "radicals_formed": "C=C(C)C[NH] + NC[C]=O", "bond_dissociation_enthalpy_kcal_per_mol": 98.3}
{"bond": "N-H", "radicals_formed": "C=C(C)CNC(=O)C[NH] + [H] (hydrogen atom)", "bond_dissociation_enthalpy_kcal_per_mol": 99.7}
{"bond": "C-C", "radicals_formed": "C=[C]CNC(=O)CN + [CH3] (methyl radical)", "bond_dissociation_enthalpy_kcal_per_mol": 101.4}
{"bond": "N-H", "radicals_formed": "C=C(C)C[N]C(=O)CN + [H] (hydrogen atom)", "bond_dissociation_enthalpy_kcal_per_mol": 109.2}
{"bond": "C-H", "radicals_formed": "[CH]=C(C)CNC(=O)CN + [H] (hydrogen atom)", "bond_dissociation_enthalpy_kcal_per_mol": 112.0}

**C=CCC=CCCl**

{"bond": "C-Cl", "radicals_formed": "[CH2]C=CCC=C + [Cl] (chlorine atom)", "bond_dissociation_enthalpy_kcal_per_mol": 69.8}
{"bond": "C-H", "radicals_formed": "C=C[CH]C=CCCl + [H] (hydrogen atom)", "bond_dissociation_enthalpy_kcal_per_mol": 75.2}
{"bond": "C-H", "radicals_formed": "C=CCC=C[CH]Cl + [H] (hydrogen atom)", "bond_dissociation_enthalpy_kcal_per_mol": 84.3}
{"bond": "C-C", "radicals_formed": "[CH]=C (vinyl radical) + [CH2]C=CCCl", "bond_dissociation_enthalpy_kcal_per_mol": 85.5}
{"bond": "C-C", "radicals_formed": "[CH2]C=C (allyl radical) + [CH]=CCCl", "bond_dissociation_enthalpy_kcal_per_mol": 87.1}
{"bond": "C-C", "radicals_formed": "[CH]=CCC=C + [CH2]Cl", "bond_dissociation_enthalpy_kcal_per_mol": 99.7}
{"bond": "C-H", "radicals_formed": "C=[C]CC=CCCl + [H] (hydrogen atom)", "bond_dissociation_enthalpy_kcal_per_mol": 108.2}
{"bond": "C-H", "radicals_formed": "C=CC[C]=CCCl + [H] (hydrogen atom)", "bond_dissociation_enthalpy_kcal_per_mol": 108.9}
{"bond": "C-H", "radicals_formed": "C=CCC=[C]CCl + [H] (hydrogen atom)", "bond_dissociation_enthalpy_kcal_per_mol": 108.9}
{"bond": "C-H", "radicals_formed": "[CH]=CCC=CCCl + [H] (hydrogen atom)", "bond_dissociation_enthalpy_kcal_per_mol": 111.3}